Reaction energies (calculated, gas phase, 298.15 K, ±0.03 eV)

reaction,type,heat of reaction (eV),ΔG (eV)
CC(=O)Oc1csc(S)n1 + ClCl = CC(=O)Oc1nc(S)sc1Cl + Cl,chlorination of the aromatic ring,-0.989,-0.980